## Computed isomers (isolated molecules, 298.15 K)

### C14H11N7O (±0.3 kcal/mol)

isomer: ΔH relative to the lowest isomer listed (kcal/mol)
O=C(Nc1ccccc1)c1cnccc1/N=C/c1nn[nH]n1: 0.0
O=C(Nc1ccccc1)c1cnccc1/N=C\c1nn[nH]n1: 3.7

### C12H19N3O2 (±0.7 kcal/mol)

O=C(O)c1nc[nH]c1CCC[C@@H]1CCCCN1: 0.0
OCCc1ncc(/C=C\[C@@H]2CCC[C@H]2NO)[nH]1: 61.6

### C10H13N5OS (±0.3 kcal/mol)

CC[C@@H](C(=O)[C@]1(C#N)CS1)c1nc(NN)c[nH]1: 0.0
CC[C@@H](C(=O)[C@@]1(C#N)CS1)c1nc(NN)c[nH]1: 0.1

### C11H9NO (±0.2 kcal/mol)

C(=C\c1ccco1)/c1ccncc1: 0.0
C(=C/c1ccco1)/c1ccncc1: 4.2